Effects of one substituent, computed (isolated molecules, 298.15 K, ±0.6 kcal/mol)

Bond dissociation enthalpy

substituent	molecule	product	bond dissociation enthalpy (kcal/mol)
vinyl	C=CCNC(=O)c1cccc(CO)c1	C=CCNC(=O)c1[c]ccc(CO)c1 + [H]	110.9
chloro	O=C(NCCl)c1cccc(CO)c1	O=C(NCCl)c1[c]ccc(CO)c1 + [H]	110.9
acetoxy	CC(=O)OCNC(=O)c1cccc(CO)c1	CC(=O)OCNC(=O)c1[c]ccc(CO)c1 + [H]	111.3
methoxycarbonyl	COC(=O)CNC(=O)c1cccc(CO)c1	COC(=O)CNC(=O)c1[c]ccc(CO)c1 + [H]	111.3
carboxy	O=C(O)CNC(=O)c1cccc(CO)c1	O=C(O)CNC(=O)c1[c]ccc(CO)c1 + [H]	111.4

substituent	molecule	product	bond dissociation enthalpy (kcal/mol)
acetamido	CC(=O)CC(C)CNC(C)=O	[CH2]C(CNC(C)=O)CC(C)=O + [H]	101.6
amino	CC(=O)CC(C)CN	[CH2]C(CN)CC(C)=O + [H]	101.6
formyl	CC(=O)CC(C)CC=O	[CH2]C(CC=O)CC(C)=O + [H]	102.2
acetyl	CC(=O)CC(C)CC(C)=O	[CH2]C(CC(C)=O)CC(C)=O + [H]	102.3
hydroxymethyl	CC(=O)CC(C)CCO	[CH2]C(CCO)CC(C)=O + [H]	103.0

Loss of water

substituent	molecule	product	reaction enthalpy (kcal/mol)
phenyl	OC(Cc1ccccc1)c1ccc(F)cc1	Fc1ccc(C=Cc2ccccc2)cc1 + O	6.2
trimethylsilyl	C[Si](C)(C)CC(O)c1ccc(F)cc1	C[Si](C)(C)C=Cc1ccc(F)cc1 + O	7.8
carbamoyl	NC(=O)CC(O)c1ccc(F)cc1	NC(=O)C=Cc1ccc(F)cc1 + O	9.3
H	CC(O)c1ccc(F)cc1	C=Cc1ccc(F)cc1 + O	9.9
methylsulfonyl	CS(=O)(=O)CC(O)c1ccc(F)cc1	CS(=O)(=O)C=Cc1ccc(F)cc1 + O	10.9